**Computed deprotonation enthalpies (gas phase, 298.15 K, ±2 kJ/mol)**

CP(C)c1coc(S)c1:

ion formed: atom | deprotonation enthalpy (kJ/mol)
- CP(C)c1coc([S-])c1: S | 1396.1

CP(C)c1nc(OC(F)(F)F)cc(C(N)=O)n1:

- CP(C)c1nc(OC(F)(F)F)cc(C([NH-])=O)n1: N | 1463.1